## Geometry (computed, gas phase, Å, at the energy minimum)

34
C11H20O3
H -2.82 0.51 1.38
O 1.41 0.81 -1.38
C -0.73 -0.14 -0.79
C 2.00 -1.13 -3.02
C -1.82 0.41 -1.73
H 2.02 -0.25 -3.67
H 3.19 -1.84 1.58
H 2.73 -2.52 0.00
C -0.45 1.21 2.88
H -3.52 -0.35 -0.66
C -0.86 0.75 0.45
H 0.13 2.10 2.67
O 0.79 -1.15 -2.26
H -2.03 -0.26 -2.56
O 1.33 -1.32 0.83
C 2.68 -1.63 0.63
H -2.55 2.11 0.73
C 0.61 -0.09 -1.46
H -1.49 1.37 -2.14
H 2.86 -1.10 -2.37
H -0.96 -1.18 -0.55
H -0.33 1.68 0.22
H 3.20 -0.80 0.13
C -0.29 0.19 1.75
C -3.01 0.61 -0.79
H 1.57 -0.40 2.65
H 1.75 0.66 1.23
H 1.99 -2.03 -3.62
H -1.49 1.51 3.00
H -0.85 -0.72 2.00
C 1.18 -0.18 1.65
H -3.73 1.32 -1.18
H -0.12 0.79 3.83
C -2.38 1.05 0.54
SMILES: COC[C@@H](C)[C@@H]1CCC[C@H]1C(=O)OC

34
C11H20O3
H 1.71 1.07 -1.81
H -4.89 -0.06 0.57
C -0.24 -2.89 -0.28
H -0.82 -2.86 -1.21
C 0.89 -1.87 -0.36
C -0.97 -0.82 0.80
H 3.60 2.42 -2.32
H -2.13 -2.71 0.83
C -2.29 -0.23 0.38
C 0.15 -0.53 -0.21
H -0.68 -2.71 1.83
H 1.49 0.44 1.15
H -0.56 1.84 1.10
H 1.58 -2.01 0.47
H -0.72 -0.42 1.78
H 2.74 -0.05 -0.91
H 0.10 -3.91 -0.13
C -1.10 -2.37 0.88
O -2.69 -0.13 -0.75
H -0.32 2.15 -0.62
C 1.02 0.66 0.19
H 0.83 2.78 0.56
C 0.19 1.93 0.32
H 4.64 1.28 -1.43
C -4.31 0.68 1.12
H -4.78 0.90 2.07
H -0.33 -0.30 -1.17
H 4.59 2.99 -0.95
H 1.46 -1.94 -1.29
C 4.00 2.16 -1.33
C 2.14 0.86 -0.82
O -3.02 0.16 1.45
H -4.22 1.58 0.52
O 2.96 1.93 -0.41
SMILES: COC[C@@H](C)[C@H]1CCC[C@@H]1C(=O)OC

34
C11H20O3
H -0.08 -2.37 -0.95
O -1.75 2.38 0.25
H -1.30 -2.81 0.26
O -0.71 2.14 -1.72
H 1.35 -0.23 0.98
H 0.05 -4.70 0.87
O 0.64 -2.71 0.95
H -1.37 -0.44 -0.34
C 1.80 2.11 -0.25
H 1.91 -1.04 -1.19
C -0.63 -0.77 0.39
H 0.57 -0.20 -1.95
H -3.64 3.08 0.26
H 3.25 0.91 -1.35
H -2.67 3.64 -1.13
H 2.54 2.07 0.55
H 1.27 -4.22 -0.32
C 2.18 1.13 -1.38
H -2.10 -1.21 1.92
C -0.69 2.06 -0.51
H 1.73 3.14 -0.60
C 0.64 0.06 0.20
C -0.38 -2.23 0.10
H -0.48 -0.91 2.54
H 0.31 1.90 1.34
H -3.28 1.98 -1.10
C 0.47 1.59 0.31
C 0.93 -4.07 0.70
H 1.72 -4.36 1.39
H 1.97 1.57 -2.35
C -1.21 -0.60 1.80
H -1.48 0.44 1.99
C -2.91 2.80 -0.49
C 1.32 -0.13 -1.17
SMILES: COC[C@@H](C)[C@H]1CCC[C@H]1C(=O)OC

30
C11H13ClN2O3
N 0.43 1.54 1.49
H 1.17 2.56 -0.14
C -0.67 -0.88 -0.40
H -0.41 1.84 -0.46
O 1.94 -3.69 -3.48
C 0.94 0.21 3.69
H -1.97 0.60 0.44
Cl -2.12 3.42 1.25
C -0.60 -1.31 -2.78
N 1.03 -2.90 -3.70
H -1.96 0.05 -1.84
H 0.63 1.18 4.07
H 0.75 -1.97 0.79
O 0.58 -2.66 -4.81
C -0.44 3.66 0.68
H 0.98 -0.52 4.48
H 1.91 0.31 3.20
C 0.38 -1.78 -0.21
H 0.10 4.13 1.49
C 0.94 -2.45 -1.29
H -0.96 -1.15 -3.78
C -1.15 -0.65 -1.69
H -0.49 4.32 -0.18
C -1.28 -0.16 0.78
H 1.75 -3.16 -1.16
O -0.04 -0.29 2.77
C -0.24 0.47 1.67
H -1.84 -0.87 1.39
C 0.20 2.33 0.31
C 0.44 -2.20 -2.56
SMILES: CO/C(Cc1ccc([N+](=O)[O-])cc1)=N/CCCl

16
C5H8ClNO
C 0.59 0.66 2.08
H 1.37 -0.09 2.22
Cl 0.99 3.44 0.71
C -0.44 -0.57 -1.30
C 0.31 0.84 0.62
H -0.31 0.31 2.59
H -1.41 -2.02 -2.51
C 0.45 1.99 -0.06
C -0.79 -2.00 -1.62
H -0.19 -1.14 0.62
N -0.13 -0.35 0.01
H 0.23 2.09 -1.10
H -1.30 -2.50 -0.80
O -0.41 0.30 -2.15
H 0.13 -2.55 -1.84
H 0.91 1.59 2.53
SMILES: CC(=O)N/C(C)=C/Cl

24
C8H11F3O2
C 0.19 0.53 -0.49
F -1.84 0.19 3.45
H -1.61 -0.78 -3.62
H 3.96 -0.50 0.91
F -0.19 -1.20 3.31
H 0.26 1.61 -0.34
H 2.13 1.16 1.28
C 2.92 -0.69 0.60
H -1.45 1.98 -2.31
C 1.87 0.10 1.34
C -1.18 0.18 -1.07
O 2.67 -1.49 -0.27
H -1.23 -0.90 -1.24
H -1.95 0.43 -0.35
F -1.83 -1.34 1.93
O -0.47 0.41 1.80
C -1.43 0.90 -2.36
C -1.07 -0.47 2.60
C 0.46 -0.14 0.83
H -1.79 0.87 -4.43
H 0.28 -1.22 0.75
C -1.62 0.30 -3.53
H 1.95 -0.17 2.40
H 0.97 0.24 -1.19
SMILES: C=CCC[C@@H](CC=O)OC(F)(F)F